## Reaction enthalpies from bond strengths, calculated (gas phase, 298.15 K, bond dissociation enthalpies in kJ/mol, machine-learned potential, ±2 kJ/mol)

C=Cc1ccc(C(C)C)cn1 + ammonia, N → C=Cc1ccc(N)cn1 + propane, CCC: ΔH 26.1 kJ/mol
  broken: C-C in C=Cc1ccc(C(C)C)cn1 426.8, N-H in ammonia, N 448.6
  formed: C-N in C=Cc1ccc(N)cn1 437.5, C-H in propane, CCC 411.8

C=Cc1ccc(C=O)cn1 + hydrogen peroxide, OO → C=Cc1ccc(O)cn1 + formic acid, O=CO: ΔH -297.1 kJ/mol
  broken: C-C in C=Cc1ccc(C=O)cn1 416.6, O-O in hydrogen peroxide, OO 209.5
  formed: C-O in C=Cc1ccc(O)cn1 466.4, C-O in formic acid, O=CO 456.8